Computed positions (Å), relaxed molecules. Atoms in the order of the SMILES, hydrogens last

26
C13H8F3NO
C -0.68 -1.93 6.28
C -0.79 -1.56 4.88
C -0.91 -1.26 3.72
C -1.00 -0.89 2.34
C 0.03 -0.41 1.50
C -0.58 -0.22 0.31
C -0.12 0.26 -0.99
C -1.00 0.35 -2.07
C -0.56 0.81 -3.30
C 0.77 1.18 -3.46
C 1.27 1.62 -4.80
F 1.72 0.59 -5.53
F 2.28 2.49 -4.70
F 0.31 2.21 -5.52
C 1.66 1.09 -2.39
C 1.21 0.64 -1.16
O -1.88 -0.55 0.41
N -2.15 -0.98 1.70
H 0.34 -1.78 6.64
H -0.94 -2.98 6.42
H -1.35 -1.33 6.89
H 1.06 -0.24 1.76
H -2.04 0.06 -1.94
H -1.24 0.88 -4.13
H 2.69 1.39 -2.52
H 1.90 0.58 -0.33

Bonds of each atom but hydrogen, with their lengths:
C1: C2 1.45, H19 1.09, H20 1.09, H21 1.09
C2: C1 1.45, C3 1.20
C3: C2 1.20, C4 1.43
C4: C3 1.43, C5 1.41, N18 1.32
C5: C4 1.41, C6 1.35, H22 1.08
C6: C5 1.35, C7 1.46, O17 1.34
C7: C6 1.46, C8 1.40, C16 1.39
C8: C7 1.40, C9 1.38, H23 1.09
C9: C8 1.38, C10 1.39, H24 1.08
C10: C9 1.39, C11 1.50, C15 1.39
C11: C10 1.50, F12 1.34, F13 1.34, F14 1.34
F12: C11 1.34
F13: C11 1.34
F14: C11 1.34
C15: C10 1.39, C16 1.38, H25 1.08
C16: C7 1.39, C15 1.38, H26 1.08
O17: C6 1.34, N18 1.39
N18: C4 1.32, O17 1.39

Triple bond: C2#C3
Aromatic bonds: C4:C5, C4:N18, C5:C6, C6:O17, C7:C8, C7:C16, C8:C9, C9:C10, C10:C15, C15:C16, O17:N18

SMILES: CC#Cc1cc(-c2ccc(C(F)(F)F)cc2)on1

---

19
C7H10N2
C 3.13 1.84 3.55
C 2.38 1.43 2.36
C 1.76 1.09 1.38
N 1.15 0.78 0.22
C 0.09 0.04 0.27
C -0.60 -0.33 -0.95
C -1.70 -1.08 -0.93
C -2.49 -1.52 -2.14
N -2.02 -1.08 -3.44
H 3.67 2.76 3.37
H 3.85 1.07 3.82
H 2.47 1.98 4.40
H -0.31 -0.32 1.21
H -0.18 0.05 -1.88
H -2.08 -1.43 0.03
H -2.54 -2.61 -2.14
H -3.52 -1.18 -2.02
H -1.08 -1.42 -3.61
H -1.98 -0.07 -3.49

Bonds of each atom but hydrogen, with their lengths:
C1: C2 1.47, H10 1.08, H11 1.09, H12 1.09
C2: C1 1.47, C3 1.21
C3: C2 1.21, N4 1.35
N4: C3 1.35, C5 1.29
C5: N4 1.29, C6 1.45, H13 1.08
C6: C5 1.45, C7 1.33, H14 1.09
C7: C6 1.33, C8 1.51, H15 1.09
C8: C7 1.51, N9 1.45, H16 1.09, H17 1.09
N9: C8 1.45, H18 1.01, H19 1.01

Double bonds: N4=C5, C6=C7
Triple bond: C2#C3

SMILES: CC#C/N=C/C=C/CN

---

15
C4H5F2NO3
C 0.67 -1.83 -0.05
C 0.61 -0.48 0.60
O 1.26 -0.26 1.61
N -0.18 0.52 0.03
C -0.30 1.85 0.56
O -1.00 2.66 0.03
O 0.41 2.09 1.64
C -0.96 0.28 -1.15
F -0.18 -0.18 -2.15
F -1.90 -0.66 -0.92
H 1.26 -1.76 -0.96
H 1.15 -2.50 0.65
H -0.32 -2.20 -0.31
H 0.90 1.27 1.89
H -1.43 1.20 -1.45

Bonds of each atom but hydrogen, with their lengths:
C1: C2 1.50, H11 1.09, H12 1.08, H13 1.09
C2: C1 1.50, O3 1.22, N4 1.40
O3: C2 1.22
N4: C2 1.40, C5 1.44, C8 1.43
C5: N4 1.44, O6 1.19, O7 1.31
O6: C5 1.19
O7: C5 1.31, H14 0.99
C8: N4 1.43, F9 1.35, F10 1.35, H15 1.08
F9: C8 1.35
F10: C8 1.35

Double bonds: C2=O3, C5=O6

SMILES: CC(=O)N(C(=O)O)C(F)F

---

22
C4H11O5PS
C -1.68 -1.47 1.73
O -0.73 -0.38 1.67
P 0.60 -0.53 0.88
O 1.01 -1.87 0.49
O 1.55 0.30 1.81
C 2.92 0.46 1.41
O 0.50 0.46 -0.38
C 0.36 -0.05 -1.69
S -1.35 0.02 -2.28
C -1.62 1.75 -1.91
O -2.18 -0.75 -1.32
H -1.15 -2.40 1.88
H -2.32 -1.25 2.57
H -2.24 -1.49 0.80
H 3.43 0.92 2.24
H 3.36 -0.51 1.19
H 2.97 1.10 0.53
H 0.65 -1.10 -1.73
H 0.97 0.54 -2.37
H -2.65 1.97 -2.18
H -1.47 1.91 -0.84
H -0.94 2.37 -2.50

Bonds of each atom but hydrogen, with their lengths:
C1: O2 1.45, H12 1.08, H13 1.08, H14 1.09
O2: C1 1.45, P3 1.55
P3: O2 1.55, O4 1.45, O5 1.57, O7 1.61
O4: P3 1.45
O5: P3 1.57, C6 1.44
C6: O5 1.44, H15 1.08, H16 1.09, H17 1.09
O7: P3 1.61, C8 1.41
C8: O7 1.41, S9 1.81, H18 1.09, H19 1.09
S9: C8 1.81, C10 1.79, O11 1.48
C10: S9 1.79, H20 1.09, H21 1.09, H22 1.09
O11: S9 1.48

Double bonds: P3=O4, S9=O11

SMILES: COP(=O)(OC)OC[S@](C)=O